# Geometry of CP(C)CC(=O)C[C@@H](O)c1ccc(Cl)cc1, C12H16ClO2P, computed (gas phase, Å, at the energy minimum)

32
CP(C)CC(=O)C[C@@H](O)c1ccc(Cl)cc1
H 0.981 -0.329 -0.162
O -0.092 1.237 2.389
H -0.406 -1.774 1.412
C -0.867 -0.440 -2.371
Cl -0.844 0.298 -6.289
H -0.740 2.639 -4.690
C -0.878 -0.616 -3.748
C 0.756 0.681 1.711
C -0.756 1.943 -2.651
O -1.090 2.311 0.031
H 1.042 -2.561 0.734
H 2.745 -0.122 1.630
H -1.036 2.346 0.994
H -1.452 0.284 0.136
H -0.920 -1.309 -1.727
H -0.582 -0.702 3.780
H 1.371 1.379 -0.192
C 0.457 -2.402 1.639
C -0.801 0.835 -1.810
H 2.264 0.547 3.204
H -0.934 -1.602 -4.184
H -0.724 2.931 -2.218
P 1.518 -1.724 2.982
C 1.922 -0.018 2.337
H 0.650 -0.802 5.049
H 0.094 -3.374 1.971
C -0.769 1.782 -4.033
C -0.826 0.504 -4.568
C 0.658 0.648 0.202
H -0.211 -2.260 4.559
C 0.210 -1.321 4.199
C -0.740 0.988 -0.313

Rotational constants (GHz): 1.004, 0.158, 0.144